## Electron affinities of radicals, calculated (gas phase, 298.15 K, machine-learned potential, ±2 kJ/mol)

radical	anion	electron affinity (kJ/mol)
CP(C)CC(=N[O])c1ccccc1	CP(C)CC(=N[O-])c1ccccc1	204